# Proton affinities, computed (gas phase, 298.15 K, ±2 kJ/mol)

## N#Cc1ccc(C=CC(=O)Cc2cccs2)cc1

ion formed	atom	proton affinity (kJ/mol)
N#Cc1ccc(C=CC(=[OH+])Cc2cccs2)cc1	O	881
[NH+]#Cc1ccc(C=CC(=O)Cc2cccs2)cc1	N	818

## NC(=O)C=CC(=O)CC(=O)O

ion formed	atom	proton affinity (kJ/mol)
NC(=[OH+])C=CC(=O)CC(=O)O	O	881
NC(=O)C=CC(=[OH+])CC(=O)O	O	865
NC(=O)C=CC(=O)CC(O)=[OH+]	O	864

## NC(=O)CC(=O)C=CCc1ccccc1

ion formed	atom	proton affinity (kJ/mol)
NC(=[OH+])CC(=O)C=CCc1ccccc1	O	920
NC(=O)CC(=[OH+])C=CCc1ccccc1	O	919

## NC(=O)CC(=O)C=Cc1cccs1

ion formed	atom	proton affinity (kJ/mol)
NC(=O)CC(=[OH+])C=Cc1cccs1	O	938